Calculated reaction thermochemistry (isolated molecules, 298.15 K, from a machine-learned potential, ±2 kJ/mol)

reaction: heat of reaction (kJ/mol)
NCOCC=O + ClCl -> NCOC(Cl)C=O + Cl: -133
NCOCC=O + [H][H] -> NCOCCO: -84
NCOCC=O + O -> NCOCC(O)O: -40
NCOCC=O + C -> CC=O + COCN: 10
NCOCC=O + C -> C=O + CCOCN: 32
NCOCC=O + ClCl -> NC(Cl)OCC=O + Cl: -143
NCOCC=O + CN -> CN=CCOCN + O: -22
NCOCC=O + CO -> COC(O)COCN: -56